## Electron affinities of radicals, calculated (gas phase, 298.15 K, ±0.5 kcal/mol)

radical	anion	electron affinity (kcal/mol)
CSc1cccc(C(=O)[CH]c2ccccc2)c1	CSc1cccc(C(=O)[CH-]c2ccccc2)c1	53.7
Cc1cccc(C(=O)[CH]Br)c1	Cc1cccc(C(=O)[CH-]Br)c1	54.0
Cc1cccc(C(=O)[CH]C#N)c1	Cc1cccc(C(=O)[CH-]C#N)c1	69.0